## Bonds broken and formed, computed (gas phase, 298.15 K, bond dissociation enthalpies in kcal/mol, machine-learned potential, ±0.4 kcal/mol)

COCCCCN(C)C + C (methane) → CCCCCN(C)C + CO (methanol): ΔH -2.9 kcal/mol
  broken: C-O in COCCCCN(C)C 86.4, C-H in C (methane) 104.7
  formed: C-C in CCCCCN(C)C 89.3, O-H in CO (methanol) 104.7

C=CCl (vinyl chloride) + [H][H] (hydrogen) → Cl (hydrogen chloride) + C=C (ethylene): ΔH -14.8 kcal/mol
  broken: Cl-C in C=CCl (vinyl chloride) 94.6, H-H in [H][H] (hydrogen) 104.1
  formed: Cl-H in Cl (hydrogen chloride) 103.0, C-H in C=C (ethylene) 110.5

BCCC + Br (hydrogen bromide) → BCCCBr + [H][H] (hydrogen): ΔH 9.2 kcal/mol
  broken: C-H in BCCC 101.4, Br-H in Br (hydrogen bromide) 87.2
  formed: C-Br in BCCCBr 75.3, H-H in [H][H] (hydrogen) 104.1

C=CCC(=O)CN + [H][H] (hydrogen) → C=CCC=O + CN (methylamine): ΔH -0.3 kcal/mol
  broken: C-C in C=CCC(=O)CN 77.1, H-H in [H][H] (hydrogen) 104.1
  formed: C-H in C=CCC=O 88.8, C-H in CN (methylamine) 92.7